Conformers of CC[C@@H](N)CN, calculated (isolated molecules, atoms numbered as in the SMILES, hydrogens last, ±0.4 kJ/mol)

conformer  shape                                                                       energy above the lowest (kJ/mol)
1          C1-C2-C3-N4 61°; C2-C3-N4-H13 49°; C2-C3-C5-N6 171°; C3-C5-N6-H17 54°       0.0
2          C1-C2-C3-N4 171°; C2-C3-N4-H13 -69°; C2-C3-C5-N6 177°; C3-C5-N6-H17 -75°    0.3
3          C1-C2-C3-N4 -177°; C2-C3-N4-H13 -48°; C2-C3-C5-N6 -54°; C3-C5-N6-H17 -173°  0.6
4          C1-C2-C3-N4 -63°; C2-C3-N4-H13 -70°; C2-C3-C5-N6 174°; C3-C5-N6-H17 -74°    0.7
5          C1-C2-C3-N4 64°; C2-C3-N4-H13 -175°; C2-C3-C5-N6 179°; C3-C5-N6-H17 61°     4.0